Calculated positions (pm), a relaxed molecule. Atoms in the order of the SMILES, hydrogens last

COc1ccc([C@H](O)/C=C/CN)cc1

C7 [C@H]: H20, O8, C9 anticlockwise seen from C6
C9=C10 E: C7 and C11 on opposite sides

29
COc1ccc([C@H](O)/C=C/CN)cc1
C 376.1 -270.8 -220.7
O 253.6 -211.1 -257.9
C 199.4 -122.4 -169.9
C 255.0 -89.3 -47.0
C 190.7 3.3 35.4
C 72.0 63.2 -3.7
C -1.1 160.9 85.1
O 88.3 204.0 187.3
C -123.5 98.4 145.1
C -246.7 146.7 128.5
C -369.8 84.4 185.9
N -462.4 50.9 77.7
C 17.4 29.1 -127.7
C 79.8 -62.5 -210.2
H 454.0 -195.6 -206.9
H 365.5 -329.1 -129.1
H 403.4 -336.6 -302.5
H 347.7 -133.6 -13.8
H 234.5 29.7 130.5
H -32.2 246.7 24.3
H 36.7 254.5 250.4
H -106.5 9.4 204.9
H -262.1 234.6 66.8
H -420.2 156.6 250.6
H -341.2 -1.0 248.4
H -549.1 14.8 115.1
H -422.5 -21.9 19.9
H -75.3 75.1 -159.7
H 38.5 -88.9 -306.5